Computed forces (±0.9 kJ/mol/Å), one bond to hydrogen stretched or pressed. Atoms in the order of the SMILES, hydrogens last

molecule	bond	relaxed length (Å)	length (Å)	force on H, away from its neighbour (kJ/mol/Å)	energy above the relaxed shape (kJ/mol)
Fc1ccc([C@H]2CC[C@@H]2Br)cc1	C11–H21	1.082	0.951	646.7	37.1
CC=C=CN	C1–H7	1.091	0.960	610.4	35.0
[N-]=[N+]=NC(=O)[C@H]1C[C@@H](C=O)CO1	C11–H19	1.087	1.001	356.3	14.1
Cc1ccc(/C=C/[C@H]([SiH3])C=O)cc1	Si9–H23	1.472	1.766	-282.8	51.4